Conformers, calculated (gas phase, atoms numbered as in the SMILES, hydrogens last, ±0.1 kcal/mol):

**O=C[C@H]1C[C@@H](Cc2ccccc2)CCC1=O**

conformer	shape	relative energy (kcal/mol)
1	O1-C2-C3-C4 5°; C4-C5-C6-C7 -173°; C5-C6-C7-C8 -104°	0.00
2	O1-C2-C3-C4 3°; C4-C5-C6-C7 -66°; C5-C6-C7-C8 -78°	0.06
3	O1-C2-C3-C4 109°; C4-C5-C6-C7 -62°; C5-C6-C7-C8 -72°	0.55
4	O1-C2-C3-C4 5°; C4-C5-C6-C7 -176°; C5-C6-C7-C8 -102°	2.96
5	O1-C2-C3-C4 2°; C4-C5-C6-C7 -178°; C5-C6-C7-C8 72°	2.99

**O=C[C@H]1C[C@H](F)CCC1=O**

conformer	shape	relative energy (kcal/mol)
1	O1-C2-C3-C4 2°	0.00
2	O1-C2-C3-C4 107°	1.26
3	O1-C2-C3-C4 -119°	2.16
4	O1-C2-C3-C4 -2°	2.29
5	O1-C2-C3-C4 -1°	2.73